Computed heats of reaction (gas phase, 298.15 K, from a machine-learned potential, ±3 kJ/mol)

reaction	type	heat of reaction (kJ/mol)	ΔG (kJ/mol)
CNc1cnc(F)o1 + chlorine, ClCl -> Fc1ncc(NCCl)o1 + hydrogen chloride, Cl	chlorination of a saturated carbon	-129	-126
CNc1cnc(F)o1 + chlorine, ClCl -> CNc1oc(F)nc1Cl + hydrogen chloride, Cl	chlorination of the aromatic ring	-108	-107